Bond lengths and angles, computed (isolated molecules, atoms numbered as in the SMILES, hydrogens last)

**CO[C@H]1N[C@@H]([C@@H](C)n2cnc([Si](C)(C)C)c2)CCS1**

bond: length (Å)
C1-O2: 1.419
O2-C3: 1.390
C3-N4: 1.440
N4-C5: 1.461
C5-C6: 1.535
C6-C7: 1.519
C6-N8: 1.457
N8:C9: 1.362
C9:N10: 1.310
N10:C11: 1.393
C11-Si12: 1.860
Si12-C13: 1.864
Si12-C14: 1.870
Si12-C15: 1.866
C11:C16: 1.375
C5-C17: 1.527
C17-C18: 1.523
C18-S19: 1.812
S19-C3: 1.824
C16:N8: 1.376

angle: value (degrees)
C1-O2-C3: 112.7
O2-C3-N4: 110.9
O2-C3-S19: 104.5
N4-C3-S19: 113.8
C3-N4-C5: 113.1
N4-C5-C6: 110.2
N4-C5-C17: 112.6
C6-C5-C17: 112.6
C5-C6-C7: 112.2
C5-C6-N8: 111.4
C7-C6-N8: 111.0
C6-N8-C9: 126.0
C6-N8-C16: 127.9
C9-N8-C16: 106.0

**CO[C@H]1N[C@](C)(C#N)CO1**

bond: length (Å)
C1-O2: 1.420
O2-C3: 1.396
C3-N4: 1.448
N4-C5: 1.467
C5-C6: 1.520
C5-C7: 1.480
C7#N8: 1.156
C5-C9: 1.532
C9-O10: 1.418
O10-C3: 1.404

angle: value (degrees)
C1-O2-C3: 112.4
O2-C3-N4: 107.3
O2-C3-O10: 113.0
N4-C3-O10: 106.7
C3-N4-C5: 107.6
N4-C5-C6: 112.3
N4-C5-C7: 109.4
N4-C5-C9: 102.3
C6-C5-C7: 109.3
C6-C5-C9: 113.8
C7-C5-C9: 109.6
C5-C7-N8: 177.7
C5-C9-O10: 102.8
C9-O10-C3: 106.3

**CO[C@H]1N[C@@](C)(C#N)CO1**

bond: length (Å)
C1-O2: 1.420
O2-C3: 1.394
C3-N4: 1.448
N4-C5: 1.477
C5-C6: 1.524
C5-C7: 1.467
C7#N8: 1.156
C5-C9: 1.537
C9-O10: 1.419
O10-C3: 1.402

angle: value (degrees)
C1-O2-C3: 112.5
O2-C3-N4: 107.9
O2-C3-O10: 113.0
N4-C3-O10: 106.3
C3-N4-C5: 107.2
N4-C5-C6: 110.4
N4-C5-C7: 110.7
N4-C5-C9: 102.3
C6-C5-C7: 110.3
C6-C5-C9: 111.8
C7-C5-C9: 111.1
C5-C7-N8: 179.5
C5-C9-O10: 102.1
C9-O10-C3: 105.9

**CO[C@H]1N[C@@H](Cl)[C@H](CO)C[C@H]1N(O)C(=O)O**

bond: length (Å)
C1-O2: 1.415
O2-C3: 1.427
C3-N4: 1.434
N4-C5: 1.413
C5-Cl6: 1.854
C5-C7: 1.522
C7-C8: 1.527
C8-O9: 1.419
C7-C10: 1.527
C10-C11: 1.522
C11-N12: 1.454
N12-O13: 1.392
N12-C14: 1.365
C14=O15: 1.213
C14-O16: 1.342
C11-C3: 1.528

angle: value (degrees)
C1-O2-C3: 113.3
O2-C3-N4: 115.8
O2-C3-C11: 106.3
N4-C3-C11: 109.5
C3-N4-C5: 120.5
N4-C5-Cl6: 113.9
N4-C5-C7: 111.6
Cl6-C5-C7: 108.6
C5-C7-C8: 109.4
C5-C7-C10: 111.0
C8-C7-C10: 112.5
C7-C8-O9: 112.2
C7-C10-C11: 111.0
C10-C11-N12: 110.8

**CO[C@H]1N[C@@H](NC(C)=O)C[C@]1(O)OC**

bond: length (Å)
C1-O2: 1.414
O2-C3: 1.425
C3-N4: 1.435
N4-C5: 1.450
C5-N6: 1.462
N6-C7: 1.359
C7-C8: 1.507
C7=O9: 1.222
C5-C10: 1.522
C10-C11: 1.532
C11-O12: 1.405
C11-O13: 1.398
O13-C14: 1.418
C11-C3: 1.555

angle: value (degrees)
C1-O2-C3: 112.5
O2-C3-N4: 115.6
O2-C3-C11: 107.5
N4-C3-C11: 103.9
C3-N4-C5: 108.9
N4-C5-N6: 115.0
N4-C5-C10: 100.8
N6-C5-C10: 109.7
C5-N6-C7: 119.0
N6-C7-C8: 115.5
N6-C7-O9: 121.9
C8-C7-O9: 122.5
C5-C10-C11: 102.2
C10-C11-O12: 107.4

**CO[C@H]1N[C@H](NC(C)=O)CCS1**

bond: length (Å)
C1-O2: 1.415
O2-C3: 1.392
C3-N4: 1.441
N4-C5: 1.462
C5-N6: 1.452
N6-C7: 1.364
C7-C8: 1.508
C7=O9: 1.218
C5-C10: 1.522
C10-C11: 1.522
C11-S12: 1.813
S12-C3: 1.845

angle: value (degrees)
C1-O2-C3: 113.5
O2-C3-N4: 106.8
O2-C3-S12: 112.9
N4-C3-S12: 113.1
C3-N4-C5: 113.3
N4-C5-N6: 105.5
N4-C5-C10: 113.2
N6-C5-C10: 111.8
C5-N6-C7: 120.9
N6-C7-C8: 115.5
N6-C7-O9: 122.3
C8-C7-O9: 122.1
C5-C10-C11: 110.5
C10-C11-S12: 112.5